Calculated geometry (isolated molecules, Å, at the energy minimum):

C[C@@H]1C[C@H](C(C)(C)C)C[C@]1(OCc1nnno1)P(C)C, C14H26N3O2P:

Rotational constants (GHz): 0.339, 0.283, 0.191

46
C14H26N3O2P
H 1.516 -2.428 1.649
C -0.766 -1.595 -2.599
H -2.016 -1.779 2.536
H -1.464 -1.467 -3.428
H 3.042 3.316 1.007
C 0.474 -1.444 0.049
H 0.618 1.482 -1.003
H -4.659 -1.236 -0.414
H 1.984 -0.327 -1.075
H 2.247 -0.346 0.649
H -1.536 1.254 -0.052
N 1.459 -2.589 -3.175
H -0.649 3.104 1.338
C -2.772 -1.401 1.853
H 2.541 2.884 -0.631
N 2.423 -0.868 -4.103
H -3.598 -0.899 -1.782
H -0.908 0.496 1.413
C 1.395 1.623 2.368
H -0.191 -2.848 1.577
H -3.720 -1.876 2.108
C 2.617 2.519 0.395
C 0.520 -2.030 1.458
N 2.578 -2.064 -3.789
C 1.473 -0.280 -0.114
H 2.048 0.753 2.440
O 1.107 -0.497 -3.700
C 0.622 -1.600 -3.153
H 3.316 1.683 0.403
H 0.434 1.364 2.813
P -2.392 -1.853 0.111
C 0.329 3.333 0.914
H 0.181 3.697 -0.104
H 0.316 -1.275 2.218
H -2.877 -0.325 1.987
C -0.882 -0.802 -0.295
H -0.951 -2.565 -2.138
H 0.766 4.142 1.502
H -3.637 0.214 -0.405
H 0.694 -2.259 -0.641
C 1.244 2.109 0.927
H 1.833 2.413 2.979
O -0.955 -0.516 -1.716
C -0.774 0.579 0.334
C 0.656 1.034 -0.007
C -3.687 -0.834 -0.701

C[C@@H]1C[C@@H](C(C)(C)C)CC[C@@H]1/C=C/c1nnc(S(C)(=O)=O)s1, C16H26N2O2S2:

Rotational constants (GHz): 0.948, 0.068, 0.066

48
C16H26N2O2S2
C 0.959 -0.492 0.863
C 2.236 1.691 0.707
H -2.384 -0.113 -0.144
H 1.045 3.295 -0.143
C 0.901 2.404 0.469
C -2.385 -2.690 -0.921
N -3.328 -4.500 -1.806
H -5.243 -6.327 -2.393
H 3.781 3.751 3.076
C -0.358 0.234 0.618
S -5.903 -4.085 -2.518
H 2.900 -0.123 1.697
H 1.122 0.634 -1.762
C 1.975 0.429 1.532
H -1.092 2.065 -0.214
C 3.533 3.833 0.405
C -1.433 -0.616 0.019
H -7.021 -6.092 -2.443
H 2.926 2.252 3.414
H -0.586 0.677 -2.170
N -2.206 -3.941 -1.270
H 0.369 2.159 -2.210
H 1.594 0.714 2.517
H -0.390 -2.446 -0.206
H -6.123 -5.792 -0.922
C -1.315 -1.900 -0.335
O -6.850 -3.260 -1.832
H 2.678 4.506 0.437
H -0.732 0.569 1.595
O -5.809 -4.046 -3.942
H 3.696 3.536 -0.634
C 3.336 2.608 1.301
H 2.058 3.636 2.740
C -0.144 1.516 -0.214
H 1.364 -0.861 -0.083
C -4.318 -3.662 -1.842
C 4.665 1.850 1.343
H 5.464 2.515 1.675
H 0.785 -1.367 1.493
S -3.988 -2.101 -1.213
C 0.212 1.225 -1.669
H 4.931 1.475 0.353
H 4.407 4.397 0.733
H 4.636 1.007 2.031
C 2.997 3.084 2.714
H 2.621 1.370 -0.269
C -6.082 -5.757 -2.006
H 0.499 2.737 1.430

C[C@@H]1C[C@@H](C(C)(C)C)CC[C@H]1/C=C/c1nnc(S(C)(=O)=O)s1, C16H26N2O2S2:

Rotational constants (GHz): 0.498, 0.091, 0.086

48
C16H26N2O2S2
H -0.909 -0.189 -4.521
S 2.968 -2.557 0.625
H -4.023 3.167 1.306
H 1.007 0.248 -3.095
H -2.296 3.406 1.078
H 6.782 -2.907 2.655
H -2.477 1.764 -1.698
N 4.101 -1.254 2.513
C -1.550 0.039 -3.668
H -1.347 -0.685 -0.286
H 1.312 -1.573 -1.353
H -5.174 1.215 0.657
N 3.432 -0.318 1.779
H -2.751 -0.705 -1.338
H -2.631 -0.297 1.493
H -0.139 2.284 -2.619
C -3.194 2.995 0.618
O 4.948 -4.791 1.726
C -2.647 0.785 1.617
O 3.797 -4.288 3.864
C -3.056 1.499 0.328
H 1.236 2.218 -1.551
C 0.465 0.287 -2.143
C -1.804 -0.197 -1.152
C -4.430 0.984 -0.106
H 6.596 -4.075 4.001
H -4.747 1.457 -1.038
H -3.396 3.555 -0.297
H -3.364 1.014 2.407
H 2.010 1.032 0.109
C 0.270 1.753 -1.757
C 1.290 -0.501 -1.167
H -1.664 1.105 1.963
C 6.144 -3.243 3.466
H -0.231 1.517 0.332
C 3.943 -2.449 2.032
H -0.703 -1.481 -2.453
C 2.783 -0.840 0.767
H -2.499 -0.479 -3.812
H -4.437 -0.095 -0.253
C -2.035 1.280 -0.818
C -0.676 1.942 -0.571
S 4.652 -3.885 2.793
C -0.893 -0.406 -2.365
H -0.796 3.010 -0.393
C 1.991 -0.022 -0.134
H -1.754 1.109 -3.684
H 5.895 -2.430 4.142